**Vibrations of C[C@@H]1Cc2cc(N[C@@H](C)S)ccc2C[C@H]1NN, C13H21N3S (computed, gas phase, harmonic)**

Frequencies (harmonic, cm-1): 23, 41, 61, 95, 109, 123, 160, 190, 219, 228, 234, 254, 271, 283, 299, 315, 338, 344, 370, 386, 408, 443, 458, 498, 535, 553, 580, 617, 624, 679, 712, 738, 756, 775, 805, 820, 839, 859, 876, 893, 916, 935, 949, 961, 984, 998, 1025, 1048, 1058, 1096, 1124, 1140, 1145, 1147, 1171, 1186, 1190, 1212, 1236, 1256, 1269, 1281, 1299, 1309, 1312, 1326, 1339, 1359, 1369, 1371, 1389, 1398, 1415, 1416, 1444, 1479, 1482, 1499, 1502, 1503, 1510, 1515, 1539, 1546, 1631, 1665, 1673, 2693, 3002, 3030, 3036, 3043, 3052, 3058, 3060, 3082, 3103, 3106, 3107, 3126, 3142, 3146, 3167, 3200, 3451, 3467, 3557, 3579
Zero-point energy: 865.1 kJ/mol
Entropy at 298.15 K (vibrations below 60 cm^-1 counted as 60): 551.2 J/(mol K)
Rotational constants (GHz): 0.940, 0.189, 0.181